## Proton affinities (computed, isolated molecules, 298.15 K, machine-learned potential, ±3 kJ/mol)

### COC(=O)CCCC1CCCOC1Br

ion formed: atom | proton affinity (kJ/mol)
COC(=[OH+])CCCC1CCCOC1Br: O | 852

### COC(=O)CCOc1nc(Cl)ns1

COC(=O)CCOc1[nH+]c(Cl)ns1: N | 905
COC(=O)CCOc1nc(Cl)[nH+]s1: N | 883

### COC(=O)CCc1cccc2ncc(C=NO)cc12

COC(=O)CCc1cccc2[nH+]cc(C=NO)cc12: N | 973
COC(=O)CCc1cccc2ncc(C=[NH+]O)cc12: N | 916
COC(=[OH+])CCc1cccc2ncc(C=NO)cc12: O | 868
COC(=O)CCc1cccc2ncc(C=N[OH2+])cc12: O | 835

### COC(=O)CCc1ncccc1OCC1CCSC1

COC(=O)CCc1[nH+]cccc1OCC1CCSC1: N | 997
COC(=O)CCc1ncccc1OCC1CC[SH+]C1: S | 916